# Vibrations (computed, gas phase, harmonic)

## COC(=O)[C@@]12CCN[C@@H]1OCC[C@]2(Br)[C@@H](C)F, C11H17BrFNO3

Vibrational wavenumbers, cm⁻¹: 49, 76, 80, 104, 112, 142, 166, 172, 173, 187, 214, 236, 258, 271, 286, 297, 318, 362, 374, 407, 416, 450, 473, 512, 521, 586, 667, 702, 714, 766, 810, 839, 867, 881, 903, 926, 959, 962, 991, 1006, 1011, 1048, 1078, 1081, 1099, 1121, 1128, 1140, 1153, 1180, 1183, 1196, 1215, 1221, 1246, 1267, 1273, 1291, 1304, 1312, 1341, 1368, 1375, 1378, 1398, 1406, 1413, 1430, 1453, 1474, 1477, 1491, 1496, 1501, 1505, 1509, 1512, 1534, 1776, 3017, 3046, 3061, 3063, 3065, 3066, 3076, 3093, 3112, 3118, 3124, 3142, 3147, 3170, 3178, 3180, 3576
Zero-point energy: 741 kJ/mol
Entropy at 298.15 K (vibrations below 60 cm^-1 counted as 60): 542.6 J/(mol K)
Rotational constants (GHz): 0.449, 0.393, 0.351

## COC(=O)[C@@]12CCN[C@H]1OCC[C@@]2(Br)[C@@H](C)F, C11H17BrFNO3

Vibrational wavenumbers, cm⁻¹: 55, 76, 89, 96, 120, 139, 155, 163, 170, 187, 207, 212, 239, 271, 298, 300, 311, 362, 385, 402, 448, 456, 508, 529, 553, 582, 612, 655, 696, 792, 818, 832, 870, 888, 911, 917, 954, 968, 982, 1023, 1042, 1056, 1075, 1092, 1100, 1133, 1140, 1155, 1182, 1184, 1195, 1203, 1212, 1220, 1250, 1265, 1271, 1286, 1310, 1323, 1341, 1373, 1383, 1387, 1400, 1412, 1423, 1431, 1453, 1471, 1480, 1492, 1496, 1500, 1505, 1506, 1509, 1533, 1768, 2905, 3013, 3035, 3041, 3060, 3065, 3078, 3100, 3109, 3123, 3132, 3143, 3149, 3154, 3175, 3181, 3560
Zero-point energy: 741 kJ/mol
Entropy at 298.15 K (vibrations below 60 cm^-1 counted as 60): 543.8 J/(mol K)
Rotational constants (GHz): 0.527, 0.350, 0.313

## COC(=O)[C@@]12CCNC[C@@H]1C[C@H](C[C@H]1CNCSC1)C2, C15H26N2O2S

Vibrational wavenumbers, cm⁻¹: 16, 24, 34, 50, 86, 92, 136, 142, 158, 169, 189, 195, 242, 249, 272, 294, 317, 336, 351, 362, 369, 380, 412, 428, 449, 467, 486, 532, 563, 579, 668, 681, 705, 766, 770, 797, 803, 806, 834, 840, 856, 865, 890, 903, 915, 938, 944, 978, 985, 1002, 1020, 1030, 1036, 1059, 1066, 1081, 1085, 1110, 1127, 1145, 1156, 1159, 1165, 1181, 1185, 1188, 1193, 1205, 1223, 1240, 1256, 1259, 1261, 1270, 1293, 1298, 1305, 1311, 1322, 1326, 1329, 1337, 1353, 1366, 1371, 1378, 1388, 1393, 1402, 1404, 1409, 1467, 1477, 1478, 1480, 1481, 1485, 1486, 1495, 1496, 1497, 1502, 1503, 1508, 1510, 1781, 2919, 2955, 2998, 3014, 3019, 3021, 3026, 3035, 3036, 3041, 3048, 3057, 3063, 3066, 3079, 3079, 3084, 3092, 3102, 3108, 3111, 3111, 3145, 3177, 3500, 3523
Zero-point energy: 1071 kJ/mol
Entropy at 298.15 K (vibrations below 60 cm^-1 counted as 60): 596.0 J/(mol K)
Rotational constants (GHz): 0.481, 0.171, 0.145

## COC(=O)[C@@]12CCNC[C@H]1C[C@@H](C[C@@H]1CNCSC1)C2, C15H26N2O2S

Vibrational wavenumbers, cm⁻¹: 21, 24, 43, 51, 91, 107, 116, 144, 159, 165, 185, 198, 232, 254, 274, 288, 302, 326, 353, 368, 371, 402, 419, 430, 446, 476, 490, 518, 576, 602, 614, 657, 665, 758, 771, 781, 798, 811, 829, 847, 850, 866, 896, 903, 912, 943, 955, 972, 981, 996, 1024, 1038, 1047, 1060, 1076, 1101, 1108, 1119, 1128, 1139, 1160, 1166, 1169, 1174, 1180, 1184, 1199, 1207, 1213, 1225, 1231, 1238, 1252, 1272, 1280, 1300, 1305, 1308, 1321, 1328, 1337, 1340, 1353, 1360, 1365, 1385, 1387, 1394, 1399, 1407, 1434, 1475, 1483, 1484, 1486, 1487, 1490, 1495, 1498, 1500, 1505, 1506, 1508, 1510, 1520, 1777, 2930, 3000, 3000, 3016, 3017, 3025, 3035, 3040, 3047, 3049, 3055, 3061, 3061, 3065, 3073, 3077, 3084, 3106, 3107, 3108, 3110, 3126, 3141, 3176, 3540, 3541
Zero-point energy: 1072 kJ/mol
Entropy at 298.15 K (vibrations below 60 cm^-1 counted as 60): 595.6 J/(mol K)
Rotational constants (GHz): 0.636, 0.157, 0.143

## COC(=O)[C@@]12CCNC[C@@H]1O[C@@H](S(=O)(=O)c1cnccn1)CC2, C14H19N3O5S

Vibrational wavenumbers, cm⁻¹: 22, 30, 35, 40, 57, 88, 106, 141, 144, 158, 169, 179, 208, 224, 232, 268, 270, 296, 311, 328, 367, 371, 385, 403, 407, 426, 446, 483, 500, 544, 566, 602, 614, 631, 642, 712, 758, 767, 771, 785, 794, 816, 847, 868, 871, 906, 929, 941, 973, 973, 990, 1001, 1024, 1034, 1039, 1049, 1062, 1068, 1077, 1124, 1134, 1158, 1166, 1184, 1186, 1188, 1193, 1196, 1206, 1212, 1218, 1236, 1257, 1279, 1298, 1314, 1321, 1342, 1352, 1361, 1367, 1374, 1384, 1389, 1397, 1409, 1419, 1425, 1470, 1475, 1478, 1492, 1497, 1498, 1501, 1504, 1508, 1509, 1574, 1613, 1788, 3028, 3035, 3047, 3051, 3066, 3068, 3090, 3093, 3094, 3097, 3098, 3104, 3128, 3149, 3182, 3185, 3201, 3215, 3509
Zero-point energy: 892 kJ/mol
Entropy at 298.15 K (vibrations below 60 cm^-1 counted as 60): 622.4 J/(mol K)
Rotational constants (GHz): 0.457, 0.164, 0.144

## COC(=O)[C@@]12CCNC[C@@H]1O[C@H](S(=O)(=O)c1cnccn1)CC2, C14H19N3O5S

Vibrational wavenumbers, cm⁻¹: 26, 33, 38, 48, 80, 96, 101, 135, 152, 156, 170, 198, 207, 236, 247, 270, 290, 297, 320, 352, 371, 373, 382, 404, 413, 432, 465, 484, 497, 516, 526, 573, 604, 621, 661, 662, 730, 759, 768, 782, 794, 816, 848, 871, 881, 914, 929, 937, 976, 1002, 1003, 1017, 1021, 1033, 1036, 1059, 1061, 1073, 1099, 1137, 1142, 1147, 1176, 1181, 1184, 1186, 1192, 1194, 1195, 1208, 1220, 1226, 1266, 1287, 1307, 1313, 1324, 1336, 1344, 1362, 1372, 1374, 1383, 1387, 1397, 1419, 1423, 1440, 1476, 1483, 1487, 1488, 1490, 1496, 1500, 1509, 1513, 1525, 1574, 1610, 1792, 2960, 3013, 3039, 3044, 3065, 3076, 3082, 3087, 3092, 3093, 3109, 3121, 3127, 3147, 3178, 3184, 3200, 3215, 3546
Zero-point energy: 893 kJ/mol
Entropy at 298.15 K (vibrations below 60 cm^-1 counted as 60): 617.8 J/(mol K)
Rotational constants (GHz): 0.455, 0.158, 0.135